Electron affinities of radicals (calculated, gas phase, 298.15 K, ±1.9 kJ/mol):

| radical | anion | electron affinity (kJ/mol) |
| --- | --- | --- |
| NCC(CO)B([O])O | NCC(CO)B([O-])O | 280.7 |
| [O]C1CCC1 | [O-]C1CCC1 | 186.4 |
| C=CCC(=N[O])C(F)F | C=CCC(=N[O-])C(F)F | 218.5 |
| COCOC(=O)[CH]CN | COCOC(=O)[CH-]CN | 194.9 |
| COCOC(=O)CC[NH] | COCOC(=O)CC[NH-] | 121.4 |
| [O]B(O)C=[O+][O-] | [O-][O+]=CB([O-])O | 354.5 |
| N#C[C]1CNC1=O | N#C[C-]1CNC1=O | 263.7 |
| N#CC1C[N]C1=O | N#CC1C[N-]C1=O | 338.1 |